Computed heats of reaction (isolated molecules, 298.15 K, machine-learned potential, ±0.03 eV)

reaction	reaction enthalpy (eV)
C=CC=CC(=O)C1CCC1 + C=CC=C -> C=CC1CC=CCC1C(=O)C1CCC1	-1.467
C=CC=CC(=O)C1CCC1 + [H][H] -> C=CCCC(=O)C1CCC1	-1.009
ClC1CCN(Cl)C1 + ClCl -> ClC1CN(Cl)CC1Cl + Cl	-1.189
ClC1CCN(Cl)C1 -> ClN1CC=CC1 + Cl	0.662
O=C(NC[N+](=O)[O-])C(CCO)C(F)(F)F -> O=CCC(C(=O)NC[N+](=O)[O-])C(F)(F)F + [H][H]	0.707
O=C(NC[N+](=O)[O-])C(CCO)C(F)(F)F -> C=CC(C(=O)NC[N+](=O)[O-])C(F)(F)F + O	0.550
CC(=O)OCS(=O)(=O)NCC#N + O -> CC(=O)OCS(=O)(=O)NCC(N)=O	-0.909
CC(=O)OCS(=O)(=O)NCC#N + C -> CC + N#CCNS(=O)(=O)COC=O	0.550
NC(=O)COc1ccccc1 + C -> CC(N)=O + COc1ccccc1	0.208
NC(=O)COc1ccccc1 + O -> N + O=C(O)COc1ccccc1	0.206
COC(=O)CCC=O + C -> C=O + CCCC(=O)OC	0.503
COC(=O)CCC=O + NO -> COC(=O)CCC=NO + O	-0.514
CP(CC(C)(C)C)C1CCCN1 + ClCl -> CP(CC(C)(C)C)C1(Cl)CCCN1 + Cl	-1.612
CP(CC(C)(C)C)C1CCCN1 + ClCl -> CP(C1CCCN1)C(Cl)C(C)(C)C + Cl	-1.277
COC1C=CC(C2CC2)C=C1 + Br -> COC1C=CC(C2CC2)CC1Br	-0.707
COC1C=CC(C2CC2)C=C1 + ClCl -> COC1C=CC(Cl)(C2CC2)C=C1 + Cl	-1.350
CCc1cscc1S(C)(=O)=O + O[N+](=O)[O-] -> CCc1csc([N+](=O)[O-])c1S(C)(=O)=O + O	-0.780
CCc1cscc1S(C)(=O)=O + ClCl -> CCc1cscc1S(=O)(=O)CCl + Cl	-1.005
CC1CCC(=O)C(S(C)(=O)=O)C1 + NO -> CC1CCC(=NO)C(S(C)(=O)=O)C1 + O	-0.399
CC1CCC(=O)C(S(C)(=O)=O)C1 + C#N -> CC1CCC(O)(C#N)C(S(C)(=O)=O)C1	-0.634
CC(=O)OOC(=O)CS(C)=O + ClCl -> CS(=O)CC(=O)OOC(=O)CCl + Cl	-0.915
CC(=O)OOC(=O)CS(C)=O + C -> CC + CS(=O)CC(=O)OOC=O	0.536
COc1cc2cccc(OC(C)=O)c2[nH]1 + O[N+](=O)[O-] -> COc1cc2ccc([N+](=O)[O-])c(OC(C)=O)c2[nH]1 + O	-1.208
COc1cc2cccc(OC(C)=O)c2[nH]1 + ClCl -> COc1[nH]c2c(OC(C)=O)cccc2c1Cl + Cl	-1.066